## Computed proton affinities of COCP(=O)(O)O (isolated molecules, 298.15 K, from a machine-learned potential, ±0.019 eV)

ion formed: atom; proton affinity (eV)
COCP(O)(O)=[OH+]: O; 8.963
C[OH+]CP(=O)(O)O: O; 8.550
COCP(=O)(O)[OH2+]: O; 7.776